# Reaction energies, calculated (isolated molecules, 298.15 K, machine-learned potential, ±0.03 eV)

reaction: type; heat of reaction (eV)
C#CC=CCC(=O)OC + water, O → C#CC=CCC(=O)O + methanol, CO: hydrolysis of the C(=O)-O bond; 0.214
C#CC=CCC(=O)OC + methane, C → propyne, C#CC + C=CCC(=O)OC: exchange of groups with methane; 0.275
C#CC=CCC(C)=O + methane, C → C#CC=CCC=O + ethane, CC: exchange of groups with methane; 0.441
C#CC=CCC(C)=O + hydrogen, [H][H] → C=CC=CCC(C)=O: hydrogenation of the C#C bond to C=C; -1.801
C#CC=CCC1CC1 + methane, C → vinylacetylene, C#CC=C + ethylcyclopropane, CCC1CC1: exchange of groups with methane; 0.256
C#CC=CCC1CC1 + hydrogen, [H][H] → C#CCCCC1CC1: hydrogenation of the C=C bond; -1.151
C#CC=CCCC + hydrogen bromide, Br → C#CC(Br)CCCC: addition of hydrogen bromide to the C=C bond; -0.502
C#CC=CCCC + hydrogen, [H][H] → C=CC=CCCC: hydrogenation of the C#C bond to C=C; -1.814
C#CC=CCCc1ccccc1 + nitric acid, O[N+](=O)[O-] → C#CC=CCCc1cccc([N+](=O)[O-])c1 + water, O: nitration of the aromatic ring with nitric acid; -1.386
C#CC=CCCc1ccccc1 + nitric acid, O[N+](=O)[O-] → C#CC=CCCc1ccc([N+](=O)[O-])cc1 + water, O: nitration of the aromatic ring with nitric acid; -1.371
C#CC=CCN + hydrogen bromide, Br → C#CC(Br)CCN: addition of hydrogen bromide to the C=C bond; -0.569
C#CC=CCN + hydrogen chloride, Cl → C#CC(Cl)CCN: addition of hydrogen chloride to the C=C bond; -0.448
C#CC=CCOC(C)=O + methane, C → vinylacetylene, C#CC=C + ethyl acetate, CCOC(C)=O: exchange of groups with methane; 0.158
C#CC=CCOC(C)=O + water, O → C#CC=CCO + acetic acid, CC(=O)O: hydrolysis of the C(=O)-O bond; 0.161
C#CC=CCSC + hydrogen, [H][H] → C#CCCCSC: hydrogenation of the C=C bond; -1.098
C#CC=CCSC + chlorine, ClCl → C#CC=CC(Cl)SC + hydrogen chloride, Cl: chlorination of a saturated carbon; -1.175
C#CCC=CC(F)(F)F + water, O → C#CCCC(O)C(F)(F)F: addition of water to the C=C bond; -0.512
C#CCC=CC(F)(F)F + hydrogen bromide, Br → C#CCC(Br)CC(F)(F)F: addition of hydrogen bromide to the C=C bond; -0.750
C#CCC=CCC(=C)C + hydrogen, [H][H] → C=CCC=CCC(=C)C: hydrogenation of the C#C bond to C=C; -1.750
C#CCC=CCC(=C)C + 1,3-butadiene, C=CC=C → C#CCC=CCC1(C)CC=CCC1: Diels-Alder reaction with 1,3-butadiene; -1.672
C#CCC=CCC(=O)OC + hydrogen, [H][H] → C#CCCCCC(=O)OC: hydrogenation of the C=C bond; -1.312
C#CCC=CCC(=O)OC + water, O → C#CCC(O)CCC(=O)OC: addition of water to the C=C bond; -0.598
C#CCC=CCC1CC1 + hydrogen, [H][H] → C#CCC=CCC(C)C: opening of the three-membered ring with hydrogen; -1.651
C#CCC=CCC1CC1 + bromine, BrBr → C#CCC(Br)C(Br)CC1CC1: addition of bromine to the C=C bond; -1.291